Computed enthalpies of homolysis of CC(N)(Br)C#N (gas phase, 298.15 K, some bonds left out, ±0.018 eV)

bond: radicals formed; enthalpy of homolysis (eV)
C-C: methyl radical ([CH3]) + N#C[C](N)Br; 3.443
C-N: C[C](Br)C#N + amino radical ([NH2]); 3.456
C-Br: C[C](N)C#N + bromine atom ([Br]); 2.310
C-C: C[C](N)Br + [C]#N; 4.752
N-H: CC([NH])(Br)C#N + hydrogen atom ([H]); 4.514